Electron affinities of radicals (calculated, isolated molecules, 298.15 K, ±2 kJ/mol):

{"radical": "[C]#CCCC(Cl)CO", "anion": "[C-]#CCCC(Cl)CO", "electron_affinity_kj_per_mol": 311}
{"radical": "C#CCCC(Cl)C[O]", "anion": "C#CCCC(Cl)C[O-]", "electron_affinity_kj_per_mol": 239}
{"radical": "C=CC(CCC[O])Cc1ccccc1", "anion": "C=CC(CCC[O-])Cc1ccccc1", "electron_affinity_kj_per_mol": 186}
{"radical": "C=CC([CH]C(=O)O)CCCl", "anion": "C=CC([CH-]C(=O)O)CCCl", "electron_affinity_kj_per_mol": 211}
{"radical": "C=CC(CCCl)CC([O])=O", "anion": "C=CC(CCCl)CC(=O)[O-]", "electron_affinity_kj_per_mol": 359}
{"radical": "C=CC(CC[S])C[N+](=O)[O-]", "anion": "C=CC(CC[S-])C[N+](=O)[O-]", "electron_affinity_kj_per_mol": 241}
{"radical": "C=CC([CH]S(C)(=O)=O)CC[N+](=O)[O-]", "anion": "C=CC([CH-]S(C)(=O)=O)CC[N+](=O)[O-]", "electron_affinity_kj_per_mol": 236}
{"radical": "[CH2]S(=O)(=O)CC(C=C)CC[N+](=O)[O-]", "anion": "C=CC(CC[N+](=O)[O-])CS([CH2-])(=O)=O", "electron_affinity_kj_per_mol": 257}
{"radical": "C=CCC(C[CH]C(C)=O)C(C)C", "anion": "C=CCC(C[CH-]C(C)=O)C(C)C", "electron_affinity_kj_per_mol": 178}
{"radical": "[CH2]C(=O)CCC(CC=C)C(C)C", "anion": "C=CCC(CCC([CH2-])=O)C(C)C", "electron_affinity_kj_per_mol": 193}